Geometry and vibrations of CP(C)NC[C@H]1C[C@H]2CCCCN[C@@H]2C[C@H]1C(=O)O, C14H27N2O2P (computed, isolated molecules, Å, at the energy minimum)

Harmonic vibrations (cm^-1): 25, 35, 48, 60, 73, 87, 117, 123, 158, 190, 199, 215, 230, 236, 247, 262, 280, 306, 320, 321, 345, 358, 375, 398, 430, 466, 482, 508, 528, 532, 563, 590, 636, 680, 681, 709, 712, 761, 796, 814, 824, 826, 831, 862, 866, 867, 891, 911, 934, 962, 967, 981, 988, 999, 1041, 1054, 1071, 1092, 1110, 1115, 1123, 1138, 1142, 1150, 1164, 1181, 1205, 1222, 1243, 1247, 1260, 1266, 1283, 1299, 1312, 1317, 1318, 1327, 1334, 1341, 1350, 1373, 1382, 1390, 1395, 1396, 1401, 1405, 1407, 1421, 1438, 1445, 1462, 1467, 1475, 1477, 1483, 1487, 1489, 1495, 1497, 1501, 1515, 1519, 1800, 2968, 2978, 2984, 2991, 2995, 3009, 3023, 3024, 3026, 3026, 3026, 3030, 3062, 3069, 3073, 3078, 3079, 3081, 3082, 3108, 3111, 3114, 3120, 3124, 3552, 3580, 3764
Zero-point energy: 1073.7 kJ/mol
Entropy at 298.15 K (vibrations below 60 cm^-1 counted as 60): 609.2 J/(mol K)
Rotational constants (GHz): 0.750, 0.167, 0.150

46
CP(C)NC[C@H]1C[C@H]2CCCCN[C@@H]2C[C@H]1C(=O)O
C 1.227 3.607 -3.883
P 1.855 3.901 -2.179
C 3.280 2.752 -2.227
N 0.781 3.038 -1.180
C 0.170 1.765 -1.538
C -0.200 0.944 -0.307
C -0.904 -0.354 -0.700
C -1.331 -1.166 0.521
C -2.136 -2.412 0.144
C -3.212 -2.751 1.174
C -2.691 -3.209 2.532
C -1.626 -2.311 3.154
N -0.359 -2.423 2.437
C -0.089 -1.483 1.352
C 0.551 -0.176 1.824
C 0.981 0.707 0.639
C 2.181 0.084 -0.032
O 2.210 -0.500 -1.086
O 3.292 0.236 0.723
H 0.264 4.101 -4.009
H 1.926 4.047 -4.595
H 1.117 2.546 -4.115
H 3.003 1.739 -2.525
H 4.011 3.135 -2.940
H 3.746 2.720 -1.243
H 0.152 3.650 -0.684
H -0.732 1.902 -2.147
H 0.877 1.199 -2.142
H -0.918 1.535 0.278
H -1.789 -0.110 -1.294
H -0.246 -0.956 -1.331
H -1.983 -0.519 1.121
H -2.627 -2.232 -0.816
H -1.461 -3.260 0.002
H -3.837 -1.863 1.311
H -3.867 -3.527 0.774
H -3.536 -3.289 3.222
H -2.252 -4.204 2.439
H -1.449 -2.650 4.176
H -1.991 -1.278 3.230
H 0.412 -2.408 3.087
H 0.620 -1.982 0.680
H -0.170 0.380 2.430
H 1.416 -0.386 2.457
H 1.328 1.666 1.024
H 4.004 -0.205 0.242